**Reaction thermochemistry (computed, gas phase, 298.15 K, ±0.8 kcal/mol)**

| reaction | type | ΔH (kcal/mol) | Gibbs energy of reaction (kcal/mol) |
| --- | --- | --- | --- |
| CCCC(=O)CN(C)C + chlorine (ClCl) ⇌ CN(C)CC(=O)CCCCl + hydrogen chloride (Cl) | chlorination of a saturated carbon | -29.0 | -28.6 |
| CCCC(=O)CN(C)C + methane (C) ⇌ CCCC=O + CCN(C)C | exchange of groups with methane | 9.0 | 6.5 |
| CCCC(=O)CN(C)C + hydrogen cyanide (C#N) ⇌ CCCC(O)(C#N)CN(C)C | addition of hydrogen cyanide to the carbonyl group | -13.9 | -2.5 |
| CCCC(=O)CN(C)C + chlorine (ClCl) ⇌ CC(Cl)CC(=O)CN(C)C + hydrogen chloride (Cl) | chlorination of a saturated carbon | -31.5 | -30.8 |
| Nc1nc(=O)[nH]cc1-c1ccncc1 + chlorine (ClCl) ⇌ Nc1nc(=O)[nH]cc1-c1ccnc(Cl)c1 + hydrogen chloride (Cl) | chlorination of the aromatic ring | -30.5 | -29.7 |
| Nc1nc(=O)[nH]cc1-c1ccncc1 + nitric acid (O[N+](=O)[O-]) ⇌ Nc1nc(=O)[nH]cc1-c1ccncc1[N+](=O)[O-] + water (O) | nitration of the aromatic ring with nitric acid | -23.8 | -22.3 |
| Nc1nc(=O)[nH]cc1-c1ccncc1 + chlorine (ClCl) ⇌ Nc1nc(=O)[nH]c(Cl)c1-c1ccncc1 + hydrogen chloride (Cl) | chlorination of the aromatic ring | -27.4 | -27.0 |
| Nc1nc(=O)[nH]cc1-c1ccncc1 + nitric acid (O[N+](=O)[O-]) ⇌ Nc1nc(=O)[nH]cc1-c1ccnc([N+](=O)[O-])c1 + water (O) | nitration of the aromatic ring with nitric acid | -27.8 | -26.1 |
| CC(C)c1cc(Cc2ccccc2)no1 + chlorine (ClCl) ⇌ CC(CCl)c1cc(Cc2ccccc2)no1 + hydrogen chloride (Cl) | chlorination of a saturated carbon | -27.6 | -27.0 |
| CC(C)c1cc(Cc2ccccc2)no1 + chlorine (ClCl) ⇌ CC(C)c1cc(Cc2ccc(Cl)cc2)no1 + hydrogen chloride (Cl) | chlorination of the aromatic ring | -29.4 | -28.7 |
| CC(C)c1cc(Cc2ccccc2)no1 + nitric acid (O[N+](=O)[O-]) ⇌ CC(C)c1onc(Cc2ccccc2)c1[N+](=O)[O-] + water (O) | nitration of the aromatic ring with nitric acid | -26.7 | -24.7 |
| CC(C)c1cc(Cc2ccccc2)no1 + methane (C) ⇌ ethane (CC) + CCc1cc(Cc2ccccc2)no1 | exchange of groups with methane | 4.2 | 2.8 |
| C#Cc1cc(CC)cc(C(N)=O)c1 + chlorine (ClCl) ⇌ C#Cc1cc(C(N)=O)cc(C(C)Cl)c1 + hydrogen chloride (Cl) | chlorination of a saturated carbon | -29.7 | -28.8 |
| C#Cc1cc(CC)cc(C(N)=O)c1 + hydrogen ([H][H]) ⇌ C=Cc1cc(CC)cc(C(N)=O)c1 | hydrogenation of the C#C bond to C=C | -40.8 | -32.1 |
| C#Cc1cc(CC)cc(C(N)=O)c1 + chlorine (ClCl) ⇌ C#Cc1cc(CC)c(Cl)c(C(N)=O)c1 + hydrogen chloride (Cl) | chlorination of the aromatic ring | -26.2 | -25.3 |
| C#Cc1cc(CC)cc(C(N)=O)c1 + methane (C) ⇌ C#Cc1cc(C)cc(CC)c1 + formamide (NC=O) | exchange of groups with methane | 8.1 | 4.9 |